Calculated effects of one substituent (gas phase, 298.15 K, ±0.5 kcal/mol)

**Bond dissociation enthalpy**

substituent,molecule,product,bond dissociation enthalpy (kcal/mol)
silyl,[SiH3]CCC1CCC1,[SiH3]C[CH]C1CCC1 + [H],96.9
chloro,ClCCC1CCC1,ClC[CH]C1CCC1 + [H],98.1
H,CCC1CCC1,C[CH]C1CCC1 + [H],98.3
chloromethyl,ClCCCC1CCC1,ClCC[CH]C1CCC1 + [H],98.4
methyl,CCCC1CCC1,CC[CH]C1CCC1 + [H],98.5
formyl,O=CCCC1CCC1,O=CC[CH]C1CCC1 + [H],98.5
aminomethyl,NCCCC1CCC1,NCC[CH]C1CCC1 + [H],98.5
carboxy,O=C(O)CCC1CCC1,O=C(O)C[CH]C1CCC1 + [H],99.3

**Proton affinity**

substituent,molecule,product,proton affinity (kcal/mol)
nitro,C=C(C)c1ncccc1[N+](=O)[O-],C=C(C)c1[nH+]cccc1[N+](=O)[O-],214.2
formyl,C=C(C)c1ncccc1C=O,C=C(C)c1[nH+]cccc1C=O,220.3
fluoro,C=C(C)c1ncccc1F,C=C(C)c1[nH+]cccc1F,222.5
mercapto,C=C(C)c1ncccc1S,C=C(C)c1[nH+]cccc1S,226.3
acetoxy,C=C(C)c1ncccc1OC(C)=O,C=C(C)c1[nH+]cccc1OC(C)=O,226.7
H,C=C(C)c1ccccn1,C=C(C)c1cccc[nH+]1,227.4